Proton affinities (calculated, isolated molecules, 298.15 K, from a machine-learned potential, ±0.02 eV):

O=[N+]([O-])CNc1cccc(Cl)c1

ion formed: atom | proton affinity (eV)
O=[N+]([O-])C[NH2+]c1cccc(Cl)c1: N | 8.571

CNc1ccc(OCF)c(CN(C)C(=O)N(C=O)C2CCC2)c1O

C[NH2+]c1ccc(OCF)c(CN(C)C(=O)N(C=O)C2CCC2)c1O: N | 10.070
CNc1ccc(OCF)c(CN(C)C(=[OH+])N(C=O)C2CCC2)c1O: O | 9.727
CNc1ccc(OCF)c(CN(C)C(=O)N(C=[OH+])C2CCC2)c1O: O | 9.568

CC(=O)CC(=O)c1cccc(OC(C)=O)c1

CC(=O)CC(=[OH+])c1cccc(OC(C)=O)c1: O | 9.354
CC(=O)CC(=O)c1cccc(OC(C)=[OH+])c1: O | 8.990

CC(=O)NCOC(=O)NC[N+](=O)[O-]

CC(=[OH+])NCOC(=O)NC[N+](=O)[O-]: O | 9.357

CSc1cccnc1C(C)C

CSc1ccc[nH+]c1C(C)C: N | 10.068
C[SH+]c1cccnc1C(C)C: S | 8.658

ON1CCOC(C(F)(F)F)C1

O[NH+]1CCOC(C(F)(F)F)C1: N | 9.004
ON1CC[OH+]C(C(F)(F)F)C1: O | 8.012

CCC(C)CCN

CCC(C)CC[NH3+]: N | 9.614

OCC1OC1O

OC1OC1C[OH2+]: O | 8.359

CC(C)c1cnc(S(C)(=O)=O)cn1

CC(C)c1cnc(S(C)(=O)=O)c[nH+]1: N | 9.123
CC(C)c1c[nH+]c(S(C)(=O)=O)cn1: N | 9.085
CC(C)c1cnc(S(C)(=O)=[OH+])cn1: O | 8.586

CC(=O)NC[SiH2]OC(C)=O

CC(=O)O[SiH2]CNC(C)=[OH+]: O | 9.611
CC(=O)NC[SiH2]OC(C)=[OH+]: O | 9.442

CCCSCC(=O)OC

CCC[SH+]CC(=O)OC: S | 8.880
CCCSCC(=[OH+])OC: O | 8.877
CCCSCC(=O)[OH+]C: O | 8.074